**Heats of reaction (calculated, isolated molecules, 298.15 K, machine-learned potential, ±0.8 kcal/mol)**

reaction	type	ΔH (kcal/mol)	ΔG (kcal/mol)
CNC(=O)CC(F)F + water, O -> O=C(O)CC(F)F + methylamine, CN	reverse of the condensation of the acid with methylamine	7.7	7.3
COC(=O)CC(F)F + water, O -> O=C(O)CC(F)F + methanol, CO	reverse of the esterification with methanol	5.3	4.0
CC(=O)OCCC(CCl)Cc1ccccc1 + hydrogen chloride, Cl -> CC(=O)OCCC(C)Cc1ccccc1 + chlorine, ClCl	reverse of the chlorination of a saturated carbon	30.1	28.9
CC(=O)OCCC(C)C(Cl)c1ccccc1 + hydrogen chloride, Cl -> CC(=O)OCCC(C)Cc1ccccc1 + chlorine, ClCl	reverse of the chlorination of a saturated carbon	29.7	28.3
N#Cc1ccc(-c2ccon2)c(Cl)c1 + hydrogen chloride, Cl -> N#Cc1ccc(-c2ccon2)cc1 + chlorine, ClCl	reverse of the chlorination of the aromatic ring	26.1	25.5
N#Cc1ccc(-c2nocc2[N+](=O)[O-])cc1 + water, O -> N#Cc1ccc(-c2ccon2)cc1 + nitric acid, O[N+](=O)[O-]	reverse of the nitration of the aromatic ring with nitric acid	20.8	19.2
CP(CCl)c1cc(C2CC2)[nH]n1 + hydrogen chloride, Cl -> CP(C)c1cc(C2CC2)[nH]n1 + chlorine, ClCl	reverse of the chlorination of a saturated carbon	26.9	26.2
CCCc1cc(P(C)C)n[nH]1 -> CP(C)c1cc(C2CC2)[nH]n1 + hydrogen, [H][H]	reverse of the opening of the three-membered ring with hydrogen	36.2	28.3
ethane, CC + Cc1cccc(OCN(C)C)c1 -> CCc1cccc(OCN(C)C)c1 + methane, C	reverse of the exchange of groups with methane	-2.6	-1.2
CCc1cc(OCN(C)C)ccc1Cl + hydrogen chloride, Cl -> CCc1cccc(OCN(C)C)c1 + chlorine, ClCl	reverse of the chlorination of the aromatic ring	29.7	28.8
COc1ccc2ccc([N+](=O)[O-])c(C)c2c1 + water, O -> COc1ccc2cccc(C)c2c1 + nitric acid, O[N+](=O)[O-]	reverse of the nitration of the aromatic ring with nitric acid	27.6	26.3
COc1cc2c(C)cccc2cc1Cl + hydrogen chloride, Cl -> COc1ccc2cccc(C)c2c1 + chlorine, ClCl	reverse of the chlorination of the aromatic ring	27.5	27.0